Conformers, calculated (gas phase, atoms numbered as in the SMILES, hydrogens last, ±0.004 eV)

C=CCS/C=C\c1ccc([N+](=O)[O-])cc1

conformer,shape,relative energy (eV)
1,C1-C2-C3-S4 117°; C2-C3-S4-C5 -64°; C3-S4-C5-C6 -168°; C5-C6-C7-C8 -19°; C9-C10-N11-O12 180°,0.000
2,C1-C2-C3-S4 120°; C2-C3-S4-C5 -64°; C3-S4-C5-C6 177°; C5-C6-C7-C8 13°; C9-C10-N11-O12 -1°,0.004
3,C1-C2-C3-S4 117°; C2-C3-S4-C5 75°; C3-S4-C5-C6 -162°; C5-C6-C7-C8 156°; C9-C10-N11-O12 0°,0.063
4,C1-C2-C3-S4 113°; C2-C3-S4-C5 166°; C3-S4-C5-C6 168°; C5-C6-C7-C8 -160°; C9-C10-N11-O12 -1°,0.067

C=CCS/C=C/c1ccco1

conformer,shape,relative energy (eV)
1,C1-C2-C3-S4 116°; C2-C3-S4-C5 -64°; C3-S4-C5-C6 -155°; C5-C6-C7-C8 -179°,0.000
2,C1-C2-C3-S4 -116°; C2-C3-S4-C5 65°; C3-S4-C5-C6 -153°; C5-C6-C7-C8 -179°,0.011
3,C1-C2-C3-S4 -115°; C2-C3-S4-C5 64°; C3-S4-C5-C6 -145°; C5-C6-C7-C8 -177°,0.013
4,C1-C2-C3-S4 -116°; C2-C3-S4-C5 64°; C3-S4-C5-C6 149°; C5-C6-C7-C8 -12°,0.054
5,C1-C2-C3-S4 -1°; C2-C3-S4-C5 -72°; C3-S4-C5-C6 -177°; C5-C6-C7-C8 -179°,0.060

C=CS[C@@H](C#N)C=C

conformer,shape,relative energy (eV)
1,C1-C2-S3-C4 -140°; C2-S3-C4-C5 -61°; S3-C4-C7-C8 -119°,0.000
2,C1-C2-S3-C4 139°; C2-S3-C4-C5 62°; S3-C4-C7-C8 -115°,0.036
3,C1-C2-S3-C4 138°; C2-S3-C4-C5 49°; S3-C4-C7-C8 110°,0.061
4,C1-C2-S3-C4 139°; C2-S3-C4-C5 163°; S3-C4-C7-C8 -122°,0.092

C=CS[C@@H](C=C)C(F)F

conformer,shape,relative energy (eV)
1,C1-C2-S3-C4 147°; C2-S3-C4-C5 72°; S3-C4-C5-C6 -113°; S3-C4-C7-F8 176°,0.000
2,C1-C2-S3-C4 146°; C2-S3-C4-C5 69°; S3-C4-C5-C6 -116°; S3-C4-C7-F8 -58°,0.031
3,C1-C2-S3-C4 175°; C2-S3-C4-C5 -54°; S3-C4-C5-C6 121°; S3-C4-C7-F8 -70°,0.036
4,C1-C2-S3-C4 -177°; C2-S3-C4-C5 161°; S3-C4-C5-C6 -116°; S3-C4-C7-F8 -178°,0.037
5,C1-C2-S3-C4 -176°; C2-S3-C4-C5 154°; S3-C4-C5-C6 115°; S3-C4-C7-F8 62°,0.048

C=CS[C@@H](C=C)CC

conformer,shape,relative energy (eV)
1,C1-C2-S3-C4 151°; C2-S3-C4-C5 63°; S3-C4-C5-C6 -115°; S3-C4-C7-C8 174°,0.000
2,C1-C2-S3-C4 152°; C2-S3-C4-C5 63°; S3-C4-C5-C6 -115°; S3-C4-C7-C8 66°,0.018
3,C1-C2-S3-C4 -147°; C2-S3-C4-C5 -66°; S3-C4-C5-C6 117°; S3-C4-C7-C8 62°,0.020
4,C1-C2-S3-C4 151°; C2-S3-C4-C5 65°; S3-C4-C5-C6 -116°; S3-C4-C7-C8 -63°,0.047

C=CS[C@@H](C=C)CC(=O)O

conformer,shape,relative energy (eV)
1,C1-C2-S3-C4 -144°; C2-S3-C4-C5 -61°; S3-C4-C5-C6 117°; S3-C4-C7-C8 67°; C4-C7-C8-O9 33°,0.000
2,C1-C2-S3-C4 -145°; C2-S3-C4-C5 -61°; S3-C4-C5-C6 118°; S3-C4-C7-C8 68°; C4-C7-C8-O9 30°,0.000
3,C1-C2-S3-C4 -146°; C2-S3-C4-C5 -63°; S3-C4-C5-C6 116°; S3-C4-C7-C8 167°; C4-C7-C8-O9 -36°,0.006
4,C1-C2-S3-C4 149°; C2-S3-C4-C5 63°; S3-C4-C5-C6 -117°; S3-C4-C7-C8 179°; C4-C7-C8-O9 122°,0.024
5,C1-C2-S3-C4 175°; C2-S3-C4-C5 143°; S3-C4-C5-C6 114°; S3-C4-C7-C8 71°; C4-C7-C8-O9 34°,0.058